Reaction energies, calculated (gas phase, 298.15 K, from a machine-learned potential, ±0.04 eV)

{"reaction": "CS(=O)(=O)c1cccc(C=CCCO)c1 = C=CC=Cc1cccc(S(C)(=O)=O)c1 + O (water)", "type": "loss of water", "reaction_enthalpy_ev": 0.209}
{"reaction": "CS(=O)(=O)c1cccc(C=CCCO)c1 + C (methane) = CC=Cc1cccc(S(C)(=O)=O)c1 + CCO (ethanol)", "type": "exchange of groups with methane", "reaction_enthalpy_ev": 0.138}
{"reaction": "CS(=O)(=O)c1cccc(C=CCCO)c1 + Cl (hydrogen chloride) = CS(=O)(=O)c1cccc(CC(Cl)CCO)c1", "type": "addition of hydrogen chloride to the C=C bond", "reaction_enthalpy_ev": -0.593}
{"reaction": "CS(=O)(=O)c1cccc(C=CCCO)c1 + O (water) = CS(=O)(=O)c1cccc(CC(O)CCO)c1", "type": "addition of water to the C=C bond", "reaction_enthalpy_ev": -0.430}
{"reaction": "CS(=O)(=O)c1cccc(C=CCCO)c1 + O[N+](=O)[O-] (nitric acid) = CS(=O)(=O)c1cccc(C=CCCO)c1[N+](=O)[O-] + O (water)", "type": "nitration of the aromatic ring with nitric acid", "reaction_enthalpy_ev": -0.955}
{"reaction": "CS(=O)(=O)c1cccc(C=CCCO)c1 + Cl (hydrogen chloride) = CS(=O)(=O)c1cccc(C(Cl)CCCO)c1", "type": "addition of hydrogen chloride to the C=C bond", "reaction_enthalpy_ev": -0.491}
{"reaction": "CS(=O)(=O)c1cccc(C=CCCO)c1 = CS(=O)(=O)c1cccc(C=CCC=O)c1 + [H][H] (hydrogen)", "type": "loss of hydrogen from the alcohol", "reaction_enthalpy_ev": 0.798}
{"reaction": "CS(=O)(=O)c1cccc(C=CCCO)c1 + O[N+](=O)[O-] (nitric acid) = CS(=O)(=O)c1cc(C=CCCO)cc([N+](=O)[O-])c1 + O (water)", "type": "nitration of the aromatic ring with nitric acid", "reaction_enthalpy_ev": -1.201}